## Enthalpies of homolysis of COCOc1nnno1 (computed, isolated molecules, 298.15 K, some bonds left out, from a machine-learned potential, ±0.5 kcal/mol)

bond: radicals formed, enthalpy of homolysis (kcal/mol)
C-O: [CH2]OC + [O]c1nnno1, 77.1
C-O: [CH3] (methyl radical) + [O]COc1nnno1, 83.9
C-O: C[O] (methoxy radical) + [CH2]Oc1nnno1, 91.4
C-H: [CH2]OCOc1nnno1 + [H] (hydrogen atom), 98.6
C-H: CO[CH]Oc1nnno1 + [H] (hydrogen atom), 99.3